Computed conformers (gas phase, atoms numbered as in the SMILES, hydrogens last, ±0.004 eV):

**C=C(/C=C/c1ccc(N)cc1)CCl**

| conformer | shape | relative energy (eV) |
| --- | --- | --- |
| 1 | C1-C2-C3-C4 -180°; C3-C4-C5-C6 7°; C7-C8-N9-H20 -27°; C1-C2-C12-Cl13 108° | 0.000 |
| 2 | C1-C2-C3-C4 180°; C3-C4-C5-C6 179°; C7-C8-N9-H20 -26°; C1-C2-C12-Cl13 0° | 0.027 |
| 3 | C1-C2-C3-C4 32°; C3-C4-C5-C6 -170°; C7-C8-N9-H20 158°; C1-C2-C12-Cl13 114° | 0.094 |
| 4 | C1-C2-C3-C4 36°; C3-C4-C5-C6 13°; C7-C8-N9-H20 -157°; C1-C2-C12-Cl13 4° | 0.134 |

**C=C(/C=C\c1ccc(N)cc1)CCl**

| conformer | shape | relative energy (eV) |
| --- | --- | --- |
| 1 | C1-C2-C3-C4 46°; C3-C4-C5-C6 42°; C7-C8-N9-H20 -27°; C1-C2-C12-Cl13 -116° | 0.000 |
| 2 | C1-C2-C3-C4 149°; C3-C4-C5-C6 137°; C7-C8-N9-H20 -157°; C1-C2-C12-Cl13 114° | 0.012 |
| 3 | C1-C2-C3-C4 139°; C3-C4-C5-C6 -38°; C7-C8-N9-H20 157°; C1-C2-C12-Cl13 107° | 0.012 |
| 4 | C1-C2-C3-C4 160°; C3-C4-C5-C6 128°; C7-C8-N9-H20 156°; C1-C2-C12-Cl13 115° | 0.012 |
| 5 | C1-C2-C3-C4 44°; C3-C4-C5-C6 39°; C7-C8-N9-H20 -157°; C1-C2-C12-Cl13 113° | 0.032 |

**C=C(/C=C/c1ccc(N)cc1)CF**

| conformer | shape | relative energy (eV) |
| --- | --- | --- |
| 1 | C1-C2-C3-C4 180°; C3-C4-C5-C6 -4°; C7-C8-N9-H20 158°; C1-C2-C12-F13 0° | 0.000 |
| 2 | C1-C2-C3-C4 34°; C3-C4-C5-C6 -168°; C7-C8-N9-H20 26°; C1-C2-C12-F13 4° | 0.106 |
| 3 | C1-C2-C3-C4 31°; C3-C4-C5-C6 -171°; C7-C8-N9-H20 157°; C1-C2-C12-F13 123° | 0.109 |

**C=C(/C=C/c1ccc(N)cc1)CN**

| conformer | shape | relative energy (eV) |
| --- | --- | --- |
| 1 | C1-C2-C3-C4 180°; C3-C4-C5-C6 -178°; C7-C8-N9-H20 26°; C1-C2-C12-N13 0°; C2-C12-N13-H26 -60° | 0.000 |
| 2 | C1-C2-C3-C4 174°; C3-C4-C5-C6 175°; C7-C8-N9-H20 156°; C1-C2-C12-N13 108°; C2-C12-N13-H26 -60° | 0.002 |
| 3 | C1-C2-C3-C4 -36°; C3-C4-C5-C6 -10°; C7-C8-N9-H20 27°; C1-C2-C12-N13 116°; C2-C12-N13-H26 -56° | 0.097 |
| 4 | C1-C2-C3-C4 32°; C3-C4-C5-C6 -169°; C7-C8-N9-H20 27°; C1-C2-C12-N13 116°; C2-C12-N13-H26 -67° | 0.103 |

**C=C(/C=C\c1ccc(N)cc1)Cc1ccccc1**

| conformer | shape | relative energy (eV) |
| --- | --- | --- |
| 1 | C1-C2-C3-C4 -176°; C3-C4-C5-C6 -122°; C7-C8-N9-H25 -155°; C1-C2-C12-C13 -119°; C2-C12-C13-C14 -156° | 0.000 |
| 2 | C1-C2-C3-C4 164°; C3-C4-C5-C6 135°; C7-C8-N9-H25 -27°; C1-C2-C12-C13 123°; C2-C12-C13-C14 141° | 0.013 |
| 3 | C1-C2-C3-C4 55°; C3-C4-C5-C6 -145°; C7-C8-N9-H25 156°; C1-C2-C12-C13 -105°; C2-C12-C13-C14 89° | 0.042 |

**C=C(/C=C\c1ccc(N)cc1)c1ccccc1**

| conformer | shape | relative energy (eV) |
| --- | --- | --- |
| 1 | C1-C2-C3-C4 156°; C3-C4-C5-C6 142°; C7-C8-N9-H24 -156°; C1-C2-C12-C13 137° | 0.000 |
| 2 | C1-C2-C3-C4 156°; C3-C4-C5-C6 -37°; C7-C8-N9-H24 -155°; C1-C2-C12-C13 -42° | 0.003 |
| 3 | C1-C2-C3-C4 -57°; C3-C4-C5-C6 150°; C7-C8-N9-H24 -156°; C1-C2-C12-C13 -28° | 0.054 |